# Vibrations (computed, isolated molecules, harmonic)

## F[C@@H]1C[C@@H]2NC[C@@H](/C=N\[C@@H]3CCc4ccncc43)[C@@H]2N1, C15H19FN4

Vibrational wavenumbers, cm⁻¹: 16, 27, 33, 69, 90, 122, 132, 158, 192, 207, 259, 291, 340, 367, 400, 409, 421, 446, 468, 504, 517, 533, 574, 605, 611, 625, 670, 704, 742, 765, 789, 796, 840, 844, 849, 859, 872, 886, 922, 928, 949, 956, 976, 982, 986, 993, 1016, 1031, 1047, 1058, 1064, 1069, 1088, 1100, 1132, 1150, 1158, 1172, 1177, 1200, 1205, 1219, 1249, 1250, 1262, 1269, 1289, 1292, 1303, 1307, 1315, 1331, 1337, 1341, 1348, 1358, 1364, 1369, 1390, 1415, 1421, 1451, 1461, 1482, 1485, 1497, 1500, 1505, 1519, 1620, 1649, 1702, 2990, 3031, 3041, 3048, 3052, 3065, 3077, 3087, 3097, 3103, 3108, 3119, 3129, 3139, 3170, 3175, 3194, 3504, 3584
Zero-point energy: 870 kJ/mol
Entropy at 298.15 K (vibrations below 60 cm^-1 counted as 60): 540.6 J/(mol K)
Rotational constants (GHz): 0.857, 0.165, 0.150

## F[C@@H]1C[C@@H]2NC[C@H](/C=N/[C@@H]3CCc4ccncc43)[C@H]2N1, C15H19FN4

Vibrational wavenumbers, cm⁻¹: 16, 31, 40, 65, 79, 96, 121, 154, 170, 206, 255, 271, 315, 322, 386, 398, 429, 449, 470, 492, 520, 537, 541, 571, 604, 617, 654, 680, 716, 748, 790, 815, 833, 842, 861, 865, 888, 894, 929, 940, 949, 973, 976, 983, 992, 1004, 1010, 1056, 1066, 1071, 1078, 1106, 1121, 1122, 1156, 1161, 1172, 1178, 1182, 1205, 1207, 1216, 1221, 1242, 1247, 1265, 1285, 1297, 1302, 1308, 1318, 1327, 1330, 1349, 1351, 1376, 1384, 1386, 1411, 1420, 1431, 1450, 1453, 1462, 1486, 1494, 1501, 1519, 1524, 1618, 1648, 1714, 2944, 2967, 2992, 2995, 3032, 3036, 3040, 3063, 3078, 3079, 3102, 3108, 3123, 3139, 3166, 3172, 3194, 3555, 3560
Zero-point energy: 868 kJ/mol
Entropy at 298.15 K (vibrations below 60 cm^-1 counted as 60): 549.7 J/(mol K)
Rotational constants (GHz): 0.631, 0.168, 0.154

## COc1ccc(CC(=N)C2CC2)cc1, C12H15NO

Vibrational wavenumbers, cm⁻¹: 18, 25, 44, 69, 98, 153, 228, 244, 262, 275, 316, 338, 382, 423, 455, 511, 531, 572, 647, 670, 719, 759, 777, 812, 827, 833, 838, 842, 887, 932, 938, 952, 966, 975, 1032, 1053, 1081, 1084, 1090, 1125, 1130, 1137, 1183, 1190, 1199, 1213, 1215, 1226, 1230, 1287, 1309, 1322, 1335, 1353, 1452, 1459, 1461, 1477, 1480, 1502, 1507, 1518, 1556, 1629, 1664, 1688, 3022, 3031, 3080, 3090, 3148, 3150, 3158, 3172, 3174, 3183, 3205, 3220, 3241, 3254, 3462
Zero-point energy: 647 kJ/mol
Entropy at 298.15 K (vibrations below 60 cm^-1 counted as 60): 482.7 J/(mol K)
Rotational constants (GHz): 1.459, 0.330, 0.317

## NCOC(=O)[C@@H](O)C=O, C4H7NO4

Vibrational wavenumbers, cm⁻¹: 39, 52, 85, 117, 151, 233, 337, 344, 370, 404, 445, 468, 532, 706, 744, 799, 886, 932, 936, 1025, 1072, 1149, 1208, 1236, 1260, 1299, 1315, 1392, 1395, 1416, 1442, 1518, 1684, 1770, 1792, 2953, 3074, 3101, 3164, 3546, 3637, 3722
Zero-point energy: 321 kJ/mol
Entropy at 298.15 K (vibrations below 60 cm^-1 counted as 60): 412.3 J/(mol K)
Rotational constants (GHz): 2.491, 1.079, 0.798

## COc1cccnc1CN, C7H10N2O

Vibrational wavenumbers, cm⁻¹: 23, 97, 136, 178, 206, 255, 268, 308, 370, 455, 491, 561, 589, 612, 730, 767, 806, 845, 906, 923, 957, 981, 1063, 1092, 1117, 1157, 1183, 1190, 1200, 1214, 1243, 1308, 1326, 1392, 1398, 1464, 1475, 1496, 1498, 1507, 1518, 1624, 1638, 1680, 3024, 3047, 3082, 3093, 3163, 3183, 3204, 3222, 3500, 3571
Zero-point energy: 439 kJ/mol
Entropy at 298.15 K (vibrations below 60 cm^-1 counted as 60): 402.8 J/(mol K)
Rotational constants (GHz): 1.733, 1.278, 0.745